Computed reaction enthalpies from bond strengths (isolated molecules, 298.15 K, bond dissociation enthalpies in kcal/mol, ±0.6 kcal/mol):

CS(=O)(=O)c1nccc(CN)n1 + ammonia (N) -> NCN + CS(=O)(=O)c1ncccn1: ΔH 12.2 kcal/mol
  broken: C-C in CS(=O)(=O)c1nccc(CN)n1 94.8, N-H in ammonia (N) 107.2
  formed: C-N in NCN 81.9, C-H in CS(=O)(=O)c1ncccn1 107.9